**Geometry (calculated, gas phase, Å, at the energy minimum)**

16
C5H9ClO
H 0.6607 -2.3316 0.2936
Cl -3.2126 0.9172 -0.3998
C 0.8234 -1.2963 -0.0078
H -1.2645 -1.1812 -0.5951
C -0.5223 -0.5904 -0.0521
H -1.6636 2.3901 -1.3986
C 1.8029 -0.6310 0.9488
H 2.0004 0.3975 0.6517
C -0.4659 0.7539 -0.7304
H 1.4075 -0.6245 1.9654
C -1.6294 1.7161 -0.5500
H -0.9421 -0.4559 0.9488
O 0.4772 1.1265 -1.3900
H 2.7537 -1.1608 0.9651
H -1.4691 2.2865 0.3632
H 1.2437 -1.3161 -1.0130
SMILES: CCCC(=O)CCl